Enthalpies of homolysis (computed, isolated molecules, 298.15 K, machine-learned potential, ±0.5 kcal/mol)

**COC(=O)c1ccc(O)nc1**

| bond | radicals formed | enthalpy of homolysis (kcal/mol) |
| --- | --- | --- |
| C-O | COC(=O)c1cc[c]nc1 + hydroxyl radical, [OH] | 116.2 |
| C-H | COC(=O)c1c[c]c(O)nc1 + hydrogen atom, [H] | 115.2 |
| C-H | COC(=O)c1[c]cc(O)nc1 + hydrogen atom, [H] | 113.9 |
| C-C | CO[C]=O + Oc1cc[c]cn1 | 110.1 |
| C-H | COC(=O)c1[c]nc(O)cc1 + hydrogen atom, [H] | 109.5 |
| C-O | methoxy radical, C[O] + O=[C]c1ccc(O)nc1 | 100.7 |
| C-H | [CH2]OC(=O)c1ccc(O)nc1 + hydrogen atom, [H] | 99.3 |
| O-H | COC(=O)c1ccc([O])nc1 + hydrogen atom, [H] | 98.6 |
| C-O | methyl radical, [CH3] + [O]C(=O)c1ccc(O)nc1 | 88.4 |

**OCCC1=CCC1**

| bond | radicals formed | enthalpy of homolysis (kcal/mol) |
| --- | --- | --- |
| C-H | OCCC1=[C]CC1 + hydrogen atom, [H] | 111.6 |
| O-H | [O]CCC1=CCC1 + hydrogen atom, [H] | 106.1 |
| C-C | [CH2]CO + [C]1=CCC1 | 104.9 |
| C-O | hydroxyl radical, [OH] + [CH2]CC1=CCC1 | 95.6 |
| C-H | O[CH]CC1=CCC1 + hydrogen atom, [H] | 94.9 |
| C-H | OCCC1=CC[CH]1 + hydrogen atom, [H] | 91.6 |
| C-H | OCCC1=C[CH]C1 + hydrogen atom, [H] | 91.5 |
| C-H | OC[CH]C1=CCC1 + hydrogen atom, [H] | 86.9 |
| C-C | [CH2]O + [CH2]C1=CCC1 | 72.6 |

**N#CC(O)(CCl)c1cccs1**

| bond | radicals formed | enthalpy of homolysis (kcal/mol) |
| --- | --- | --- |
| C-H | N#CC(O)(CCl)c1cc[c]s1 + hydrogen atom, [H] | 117.9 |
| C-H | N#CC(O)(CCl)c1[c]ccs1 + hydrogen atom, [H] | 116.6 |
| C-H | N#CC(O)(CCl)c1c[c]cs1 + hydrogen atom, [H] | 116.1 |
| O-H | N#CC([O])(CCl)c1cccs1 + hydrogen atom, [H] | 109.7 |
| C-H | N#CC(O)([CH]Cl)c1cccs1 + hydrogen atom, [H] | 100.4 |
| C-C | [C]#N + O[C](CCl)c1cccs1 | 97.0 |
| C-C | N#C[C](O)CCl + [c]1cccs1 | 94.6 |
| C-Cl | [CH2]C(O)(C#N)c1cccs1 + chlorine atom, [Cl] | 85.6 |
| C-O | N#C[C](CCl)c1cccs1 + hydroxyl radical, [OH] | 73.3 |
| C-C | N#C[C](O)c1cccs1 + [CH2]Cl | 67.4 |

**CC(=O)OC=NC(=O)CCl**

| bond | radicals formed | enthalpy of homolysis (kcal/mol) |
| --- | --- | --- |
| C-H | CC(=O)O[C]=NC(=O)CCl + hydrogen atom, [H] | 104.9 |
| C-H | [CH2]C(=O)OC=NC(=O)CCl + hydrogen atom, [H] | 98.5 |
| C-C | methyl radical, [CH3] + O=[C]OC=NC(=O)CCl | 95.9 |
| C-O | CC([O])=O + [CH]=NC(=O)CCl | 95.0 |
| C-H | CC(=O)OC=NC(=O)[CH]Cl + hydrogen atom, [H] | 90.4 |
| C-O | acetyl radical, C[C]=O + [O]C=NC(=O)CCl | 86.0 |
| C-N | CC(=O)OC=[N] + O=[C]CCl | 82.2 |
| C-Cl | [CH2]C(=O)N=COC(C)=O + chlorine atom, [Cl] | 75.9 |
| C-C | CC(=O)OC=N[C]=O + [CH2]Cl | 72.4 |

**COP(=O)(OC)OCCC(=O)O**

| bond | radicals formed | enthalpy of homolysis (kcal/mol) |
| --- | --- | --- |
| O-P | CO[P](=O)OC + [O]CCC(=O)O | 113.8 |
| O-P | methoxy radical, C[O] + CO[P](=O)OCCC(=O)O | 113.5 |
| O-H | COP(=O)(OC)OCCC([O])=O + hydrogen atom, [H] | 110.7 |
| C-O | COP(=O)(OC)OCC[C]=O + hydroxyl radical, [OH] | 110.5 |
| C-H | [CH2]OP(=O)(OC)OCCC(=O)O + hydrogen atom, [H] | 100.1 |
| C-H | COP(=O)(OC)O[CH]CC(=O)O + hydrogen atom, [H] | 99.0 |
| C-H | COP(=O)(OC)OC[CH]C(=O)O + hydrogen atom, [H] | 96.9 |
| C-C | [CH2]COP(=O)(OC)OC + O=[C]O | 94.5 |
| C-O | methyl radical, [CH3] + COP([O])(=O)OCCC(=O)O | 92.6 |
| C-O | COP([O])(=O)OC + [CH2]CC(=O)O | 92.4 |
| C-C | [CH2]OP(=O)(OC)OC + [CH2]C(=O)O | 87.2 |

**COC(=O)c1ccncc1C(F)(F)F**

| bond | radicals formed | enthalpy of homolysis (kcal/mol) |
| --- | --- | --- |
| C-F | COC(=O)c1ccncc1[C](F)F + fluorine atom, [F] | 118.8 |
| C-H | COC(=O)c1[c]cncc1C(F)(F)F + hydrogen atom, [H] | 115.2 |
| C-H | COC(=O)c1ccn[c]c1C(F)(F)F + hydrogen atom, [H] | 108.3 |
| C-H | COC(=O)c1c[c]ncc1C(F)(F)F + hydrogen atom, [H] | 108.3 |
| C-C | COC(=O)c1[c]cncc1 + F[C](F)F | 105.6 |
| C-C | CO[C]=O + FC(F)(F)c1[c]ccnc1 | 102.1 |
| C-O | methoxy radical, C[O] + O=[C]c1ccncc1C(F)(F)F | 100.0 |
| C-H | [CH2]OC(=O)c1ccncc1C(F)(F)F + hydrogen atom, [H] | 99.9 |
| C-O | methyl radical, [CH3] + [O]C(=O)c1ccncc1C(F)(F)F | 89.6 |